Electron affinities of radicals, calculated (gas phase, 298.15 K, machine-learned potential, ±0.02 eV)

| radical | anion | electron affinity (eV) |
| --- | --- | --- |
| COC[N]CC(F)(F)F | COC[N-]CC(F)(F)F | 1.834 |